**Calculated bonds broken and formed (gas phase, 298.15 K, bond dissociation enthalpies in kJ/mol, ±2 kJ/mol)**

COC(=O)c1ccc(CO)cn1 + F (hydrogen fluoride) -> CF (fluoromethane) + O=C(O)c1ccc(CO)cn1; broken C-O in COC(=O)c1ccc(CO)cn1 366.2, F-H in F (hydrogen fluoride) 570.3; formed C-F in CF (fluoromethane) 461.5, O-H in O=C(O)c1ccc(CO)cn1 471.7; ΔH 936.5 - 933.2 = 3.3 kJ/mol

CN(C)C1C=CC2=CC=CC21 + N (ammonia) -> CN(C)N + C1=CC2CC=CC2=C1; broken N-C in CN(C)C1C=CC2=CC=CC21 255.7, N-H in N (ammonia) 448.6; formed N-N in CN(C)N 260.9, C-H in C1=CC2CC=CC2=C1 336.2; ΔH 704.3 - 597.1 = 107.2 kJ/mol